**Computed acidities of N#CCNC(=O)OCO (gas phase, 298.15 K, from a machine-learned potential, ±0.5 kcal/mol)**

{"ion_formed": "N#CC[N-]C(=O)OCO", "atom": "N", "deprotonation_enthalpy_kcal_per_mol": 339.2}
{"ion_formed": "N#C[CH-]NC(=O)OCO", "atom": "C", "deprotonation_enthalpy_kcal_per_mol": 360.0}